Computed tautomeric equilibria (isolated molecules, 298.15 K, ±2 kJ/mol)

tautomer A,tautomer B,ΔH (A to B) (kJ/mol),ΔG (A to B) (kJ/mol)
CCC(C)(COC(F)(F)F)n1cn[nH]c1=O,CCC(C)(COC(F)(F)F)n1cnnc1O,59,60
COC(=O)C=C(O)OCC(C)=O,COC(=O)CC(=O)OCC(C)=O,-39,-43
COC(O)=CC(=O)OCC(C)=O,COC(=O)CC(=O)OCC(C)=O,-38,-42
COC(O)=CC(=O)OC=C(C)O,COC(=O)CC(=O)OCC(C)=O,-73,-77
COC(=O)C=C(O)OC=C(C)O,COC(=O)CC(=O)OCC(C)=O,-74,-78
COC(=O)c1cccc(S(=O)(=O)NC=C(C)O)c1,COC(=O)c1cccc(S(=O)(=O)NCC(C)=O)c1,-33,-33
C=C(O)CNS(=O)(=O)c1cccc(C(=O)OC)c1,COC(=O)c1cccc(S(=O)(=O)NCC(C)=O)c1,-53,-54
CC(C)(C)COC(O)C(=N)S,CC(C)(C)COC(=O)C(N)S,-69,-69
CC(C)(C)COC(O)=C(N)S,CC(C)(C)COC(=O)C(N)S,-99,-98
CC(C)(C)COC(O)C(N)=S,CC(C)(C)COC(=O)C(N)S,-31,-32